## Tautomers, calculated (isolated molecules, 298.15 K, from a machine-learned potential, ±0.5 kcal/mol)

tautomer A: tautomer B | ΔH (A to B) (kcal/mol) | ΔG (A to B) (kcal/mol)
CC(=O)Oc1csc(F)n1: C=C(O)Oc1csc(F)n1 | 26.5 | 26.9
CC(=O)Oc1csc(S)n1: C=C(O)Oc1csc(S)n1 | 24.8 | 25.5
CC(=O)Oc1csc(S)n1: C=C(O)Oc1csc(=S)[nH]1 | 25.1 | 25.9
CC(=O)Oc1csc(S)n1: CC(=O)Oc1csc(=S)[nH]1 | -0.2 | 0.4
CC(=O)Oc1nc(C#N)cs1: C=C(O)Oc1nc(C#N)cs1 | 22.2 | 23.1
CC(=O)Oc1nc(C(C)(C)C)cs1: C=C(O)Oc1nc(C(C)(C)C)cs1 | 20.6 | 21.7